**Calculated enthalpies of isomers (isolated molecules, 298.15 K)**

**C7H5NO3 (±2 kJ/mol)**

isomer: enthalpy above the lowest of these (kJ/mol)
C#Cc1coc(C(=O)OC)n1: 0.0
C#Cc1cc(C(=O)OC)no1: 91.4
C#Cc1cc(C(=O)OC)on1: 93.9

**C11H7BrN2O2 (±3 kJ/mol)**

O=C(O)c1nc(Br)cc(-c2ccccc2)n1: 0.0
O=C(Oc1cncnc1)c1cccc(Br)c1: 66.4
C=Cc1nccc2c([N+](=O)[O-])c(Br)ccc12: 373.8

**C13H18ClN3O (±1.2 kJ/mol)**

CC(C)(C)/C=C/c1cnc(CCNC=O)nc1Cl: 0.0
CC(C)(C)/C=C\c1cnc(CCNC=O)nc1Cl: 22.2

**C9H18OSi (±0.9 kJ/mol)**

C[Si](C)(C)[C@H]1CC[C@@H](C=O)C1: 0.0
C[Si](C)(C)[C@H]1CC[C@H](C=O)C1: 1.0

**C6H10BN2O2P (±2 kJ/mol)**

CP(C)c1ccnc(B(O)O)n1: 0.0
CP(C)c1nccnc1B(O)O: 18.7
CP(C)c1ccnnc1B(O)O: 92.7
CP(C)c1cc(B(O)O)cnn1: 107.2

**C8H13NO2 (±0.9 kJ/mol)**

C=CC/C(O)=C/C(=O)CCN: 0.0
C=CC/C(O)=C\C(=O)CCN: 38.1

**C15H22N2OS (±1.2 kJ/mol)**

O[C@H](C1CCCCC1)[C@H]1SC[C@@H]1Nc1cccnc1: 0.0
O[C@H](C1CCCCC1)[C@@H]1SC[C@@H]1Nc1cccnc1: 0.7
O[C@H](C1CCCCC1)[C@@H]1SC[C@H]1Nc1cccnc1: 8.1
O[C@H](C1CCCCC1)[C@H]1SC[C@H]1Nc1cccnc1: 18.4

**C15H16ClN (±1.1 kJ/mol)**

C=C[C@H](CCl)C[C@@H](C=C)c1ccc(C#N)cc1: 0.0
C=C[C@H](CCl)C[C@H](C=C)c1ccc(C#N)cc1: 3.3